## Electron affinities of radicals (calculated, isolated molecules, 298.15 K, machine-learned potential, ±0.5 kcal/mol)

radical: anion, electron affinity (kcal/mol)
Cc1ccc2nc([NH])[nH]c2c1: Cc1ccc2nc([NH-])[nH]c2c1, 49.0
Cc1ccc2c(c1)[N]C(N)=N2: Cc1ccc2nc(N)[n-]c2c1, 58.3
Cc1ccc2nc([S])[nH]c2c1: Cc1ccc2nc([S-])[nH]c2c1, 63.9
Cc1ccc2c(c1)[N]C(S)=N2: Cc1ccc2nc(S)[n-]c2c1, 70.2
Cc1ccc2c(c1)[N]C([N+](=O)[O-])=N2: Cc1ccc2nc([N+](=O)[O-])[n-]c2c1, 89.5
CC1=Nc2ccc(-c3ccccc3)cc2[N]1: Cc1nc2ccc(-c3ccccc3)cc2[n-]1, 73.7
CC1=Nc2ccc(C#N)cc2[N]1: Cc1nc2ccc(C#N)cc2[n-]1, 85.6
CC1=Nc2ccc(C(C)C)cc2[N]1: Cc1nc2ccc(C(C)C)cc2[n-]1, 69.4